Relaxed molecules: calculated positions (Å); atoms in the order of the SMILES, hydrogens last

15
C2H6O5S2
C -1.443 0.784 1.326
S -0.170 -0.450 1.564
O -0.598 -1.653 0.776
C 1.126 0.364 0.582
O 0.688 0.741 -0.705
S 0.766 -0.363 -1.886
O 0.723 0.385 -3.076
O 1.845 -1.228 -1.571
O -0.584 -1.086 -1.730
H -1.600 0.938 0.262
H -1.133 1.706 1.816
H -2.340 0.391 1.797
H 1.956 -0.339 0.530
H 1.412 1.272 1.110
H -0.649 -1.462 -0.795

Bonds of each atom but hydrogen, with their lengths:
C1: S2 1.789, H10 1.086, H11 1.089, H12 1.087
S2: C1 1.789, O3 1.500, C4 1.818
O3: S2 1.500
C4: S2 1.818, O5 1.411, H13 1.089, H14 1.089
O5: C4 1.411, S6 1.619
S6: O5 1.619, O7 1.406, O8 1.418, O9 1.539
O7: S6 1.406
O8: S6 1.418
O9: S6 1.539, H15 1.010

Double bonds: S2=O3, S6=O7, S6=O8

SMILES: C[S@@](=O)COS(=O)(=O)O


29
C12H14O2S
C -1.978 1.538 0.060
S -1.652 0.364 -1.220
O -2.007 0.998 -2.456
O -2.268 -0.883 -0.865
C 0.122 0.159 -1.264
C 0.896 0.009 -0.178
C 0.530 -0.120 1.244
C 1.214 0.658 2.182
C 0.911 0.565 3.534
C -0.064 -0.328 3.968
C -0.727 -1.126 3.044
C -0.436 -1.027 1.688
C 0.645 0.163 -2.651
C 0.570 -1.115 -3.448
C 1.901 -0.583 -2.997
H -3.050 1.714 -0.006
H -1.714 1.133 1.030
H -1.432 2.452 -0.159
H 1.963 -0.006 -0.376
H 1.978 1.347 1.846
H 1.439 1.184 4.247
H -0.296 -0.406 5.021
H -1.476 -1.832 3.377
H -0.959 -1.643 0.972
H 0.437 1.062 -3.212
H 0.187 -1.986 -2.938
H 0.302 -1.034 -4.490
H 2.548 -0.136 -3.737
H 2.411 -1.123 -2.215

Bonds of each atom but hydrogen, with their lengths:
C1: S2 1.767, H16 1.088, H17 1.084, H18 1.087
S2: C1 1.767, O3 1.434, O4 1.435, C5 1.786
O3: S2 1.434
O4: S2 1.435
C5: S2 1.786, C6 1.342, C13 1.482
C6: C5 1.342, C7 1.474, H19 1.085
C7: C6 1.474, C8 1.397, C12 1.397
C8: C7 1.397, C9 1.389, H20 1.082
C9: C8 1.389, C10 1.392, H21 1.082
C10: C9 1.392, C11 1.389, H22 1.081
C11: C10 1.389, C12 1.390, H23 1.082
C12: C7 1.397, C11 1.390, H24 1.080
C13: C5 1.482, C14 1.508, C15 1.501, H25 1.080
C14: C13 1.508, C15 1.503, H26 1.080, H27 1.079
C15: C13 1.501, C14 1.503, H28 1.080, H29 1.079

Double bonds: S2=O3, S2=O4, C5=C6
Aromatic bonds: C7:C8, C7:C12, C8:C9, C9:C10, C10:C11, C11:C12

SMILES: CS(=O)(=O)/C(=C\c1ccccc1)C1CC1


21
C9H11N
C -3.572 0.241 -1.095
C -2.663 -0.423 -1.537
C -1.549 -1.168 -2.006
C -0.294 -0.864 -1.612
N 0.044 0.201 -0.821
C 1.251 0.158 -0.017
C 1.626 1.575 0.339
C 1.653 2.073 1.573
C 1.171 -0.750 1.182
C 0.077 -1.407 1.566
H -4.388 0.814 -0.730
H -1.710 -1.988 -2.687
H 0.542 -1.459 -1.956
H -0.736 0.683 -0.398
H 2.040 -0.229 -0.673
H 1.850 2.211 -0.509
H 1.910 3.107 1.747
H 1.416 1.465 2.435
H 2.090 -0.860 1.745
H -0.854 -1.331 1.021
H 0.095 -2.049 2.434

Bonds of each atom but hydrogen, with their lengths:
C1: C2 1.209, H11 1.062
C2: C1 1.209, C3 1.420
C3: C2 1.420, C4 1.350, H12 1.078
C4: C3 1.350, N5 1.369, H13 1.082
N5: C4 1.369, C6 1.451, H14 1.010
C6: N5 1.451, C7 1.508, C9 1.506, H15 1.097
C7: C6 1.508, C8 1.331, H16 1.083
C8: C7 1.331, H17 1.080, H18 1.081
C9: C6 1.506, C10 1.333, H19 1.083
C10: C9 1.333, H20 1.081, H21 1.080

Double bonds: C3=C4, C7=C8, C9=C10
Triple bond: C1#C2

SMILES: C#C/C=C\NC(C=C)C=C


8
C2H3FOS
F -1.038 -1.269 -0.378
C 0.164 -0.683 -0.589
O 1.029 -0.703 0.491
C 0.450 0.569 0.091
S -0.703 1.381 1.157
H 0.556 -0.968 -1.556
H 1.166 1.260 -0.334
H -1.625 0.413 1.118

Bonds of each atom but hydrogen, with their lengths:
F1: C2 1.354
C2: F1 1.354, O3 1.384, C4 1.453, H6 1.082
O3: C2 1.384, C4 1.454
C4: C2 1.453, O3 1.454, S5 1.768, H7 1.082
S5: C4 1.768, H8 1.337

SMILES: F[C@@H]1O[C@@H]1S


31
C11H14BNO4
C -4.210 0.399 -0.182
C -3.660 -0.687 -0.719
C -2.208 -0.863 -1.031
O -1.470 0.324 -0.667
C -0.785 0.955 -1.640
O -0.830 0.668 -2.807
C 0.094 2.023 -1.033
C 1.161 1.375 -0.186
C 0.989 1.202 1.186
C 1.941 0.541 1.952
C 3.100 0.035 1.359
N 4.030 -0.678 2.114
C 3.275 0.205 -0.015
C 2.317 0.863 -0.773
B -1.564 -2.093 -0.253
O -2.167 -3.302 -0.391
O -0.453 -1.970 0.511
H -3.616 1.266 0.069
H -5.271 0.438 0.015
H -4.270 -1.551 -0.953
H -2.093 -1.020 -2.106
H -0.524 2.681 -0.422
H 0.528 2.596 -1.848
H 0.097 1.585 1.664
H 1.785 0.415 3.016
H 4.037 -0.452 3.094
H 4.960 -0.687 1.730
H 4.164 -0.187 -0.492
H 2.469 0.977 -1.839
H -1.709 -3.989 0.099
H -0.117 -1.068 0.549

Bonds of each atom but hydrogen, with their lengths:
C1: C2 1.331, H18 1.081, H19 1.080
C2: C1 1.331, C3 1.496, H20 1.083
C3: C2 1.496, O4 1.444, B15 1.592, H21 1.092
O4: C3 1.444, C5 1.347
C5: O4 1.347, O6 1.203, C7 1.511
O6: C5 1.203
C7: C5 1.511, C8 1.509, H22 1.090, H23 1.087
C8: C7 1.509, C9 1.394, C14 1.394
C9: C8 1.394, C10 1.389, H24 1.082
C10: C9 1.389, C11 1.397, H25 1.083
C11: C10 1.397, N12 1.394, C13 1.395
N12: C11 1.394, H26 1.006, H27 1.006
C13: C11 1.395, C14 1.388, H28 1.082
C14: C8 1.394, C13 1.388, H29 1.083
B15: C3 1.592, O16 1.358, O17 1.354
O16: B15 1.358, H30 0.960
O17: B15 1.354, H31 0.963

Double bonds: C1=C2, C5=O6
Aromatic bonds: C8:C9, C8:C14, C9:C10, C10:C11, C11:C13, C13:C14

SMILES: C=C[C@@H](OC(=O)Cc1ccc(N)cc1)B(O)O


27
C8H15O3P
C -1.600 0.562 2.916
P -1.804 -1.004 1.997
C -0.295 -1.921 2.522
C -1.222 -0.411 0.343
O -1.254 0.774 0.056
C -0.802 -1.456 -0.672
C 0.022 -0.841 -1.786
C 1.268 -0.177 -1.242
O 1.690 -0.441 -0.133
C 1.917 0.877 -2.099
C 1.360 2.256 -1.717
O -0.013 2.395 -2.012
H -1.809 0.381 3.969
H -2.314 1.290 2.539
H -0.594 0.965 2.804
H 0.621 -1.387 2.273
H -0.355 -2.058 3.601
H -0.274 -2.908 2.064
H -0.248 -2.245 -0.166
H -1.718 -1.906 -1.064
H -0.546 -0.102 -2.349
H 0.339 -1.604 -2.502
H 2.991 0.865 -1.912
H 1.721 0.697 -3.156
H 1.557 2.436 -0.657
H 1.883 3.016 -2.294
H -0.520 1.947 -1.324

Bonds of each atom but hydrogen, with their lengths:
C1: P2 1.827, H13 1.089, H14 1.087, H15 1.089
P2: C1 1.827, C3 1.842, C4 1.851
C3: P2 1.842, H16 1.089, H17 1.089, H18 1.088
C4: P2 1.851, O5 1.220, C6 1.516
O5: C4 1.220
C6: C4 1.516, C7 1.516, H19 1.089, H20 1.093
C7: C6 1.516, C8 1.513, H21 1.089, H22 1.093
C8: C7 1.513, O9 1.216, C10 1.506
O9: C8 1.216
C10: C8 1.506, C11 1.536, H23 1.090, H24 1.090
C11: C10 1.536, O12 1.411, H25 1.093, H26 1.088
O12: C11 1.411, H27 0.965

Double bonds: C4=O5, C8=O9

SMILES: CP(C)C(=O)CCC(=O)CCO


24
C8H12F3N
C -2.045 0.091 0.918
N -0.794 0.713 0.538
C -0.776 2.149 0.710
C 0.290 -0.006 0.120
C 1.349 0.464 -0.590
C 1.465 1.714 -1.370
F 1.965 2.772 -0.689
F 0.298 2.133 -1.892
F 2.306 1.528 -2.401
C 0.285 -1.439 0.539
C -0.281 -2.483 -0.398
C 1.182 -2.466 -0.084
H -2.206 0.154 1.998
H -2.869 0.610 0.425
H -2.070 -0.948 0.616
H 0.247 2.503 0.790
H -1.268 2.673 -0.109
H -1.298 2.388 1.638
H 2.211 -0.171 -0.691
H 0.056 -1.591 1.586
H -0.898 -3.262 0.024
H -0.574 -2.136 -1.379
H 1.567 -3.230 0.573
H 1.852 -2.161 -0.870

Bonds of each atom but hydrogen, with their lengths:
C1: N2 1.448, H13 1.094, H14 1.092, H15 1.082
N2: C1 1.448, C3 1.446, C4 1.366
C3: N2 1.446, H16 1.085, H17 1.090, H18 1.091
C4: N2 1.366, C5 1.359, C10 1.493
C5: C4 1.359, C6 1.478, H19 1.075
C6: C5 1.478, F7 1.354, F8 1.345, F9 1.343
F7: C6 1.354
F8: C6 1.345
F9: C6 1.343
C10: C4 1.493, C11 1.513, C12 1.499, H20 1.082
C11: C10 1.513, C12 1.496, H21 1.080, H22 1.081
C12: C10 1.499, C11 1.496, H23 1.079, H24 1.077

Double bond: C4=C5

SMILES: CN(C)/C(=C\C(F)(F)F)C1CC1


24
C9H12O3
C -3.158 -1.621 0.296
O -2.238 -0.541 0.104
C -0.956 -0.921 -0.012
O -0.607 -2.076 0.042
C -0.059 0.251 -0.213
C 1.151 0.094 -0.770
C 1.773 -1.147 -1.261
C 3.197 -1.383 -0.999
O 2.768 -0.930 -2.277
C -0.574 1.575 0.228
C -0.467 1.957 1.681
C 0.357 2.671 0.645
H -3.108 -2.313 -0.540
H -2.925 -2.155 1.213
H -4.137 -1.161 0.357
H 1.763 0.977 -0.917
H 1.140 -2.005 -1.423
H 3.754 -0.656 -0.421
H 3.560 -2.402 -0.965
H -1.490 1.883 -0.257
H -1.298 2.477 2.132
H 0.054 1.268 2.330
H 1.418 2.476 0.637
H 0.081 3.683 0.386

Bonds of each atom but hydrogen, with their lengths:
C1: O2 1.432, H13 1.086, H14 1.086, H15 1.083
O2: C1 1.432, C3 1.342
C3: O2 1.342, O4 1.208, C5 1.489
O4: C3 1.208
C5: C3 1.489, C6 1.341, C10 1.488
C6: C5 1.341, C7 1.472, H16 1.084
C7: C6 1.472, C8 1.467, O9 1.439, H17 1.078
C8: C7 1.467, O9 1.422, H18 1.083, H19 1.082
O9: C7 1.439, C8 1.422
C10: C5 1.488, C11 1.506, C12 1.497, H20 1.081
C11: C10 1.506, C12 1.504, H21 1.079, H22 1.080
C12: C10 1.497, C11 1.504, H23 1.079, H24 1.080

Double bonds: C3=O4, C5=C6

SMILES: COC(=O)/C(=C\[C@@H]1CO1)C1CC1